# Bond dissociation enthalpies (computed, isolated molecules, 298.15 K, machine-learned potential, ±0.4 kcal/mol)

## C=CCOC=CN

bond	radicals formed	bond dissociation enthalpy (kcal/mol)
C-C	[CH]=C + [CH2]OC=CN	97.3
C-O	[CH2]C=C + NC=C[O]	34.1
C-O	C=CC[O] + [CH]=CN	99.9
C-N	[CH]=COCC=C + [NH2]	101.0
C-H	[CH]=CCOC=CN + [H]	111.2
C-H	C=[C]COC=CN + [H]	110.2
C-H	C=C[CH]OC=CN + [H]	81.0
C-H	C=CCO[C]=CN + [H]	111.2
C-H	C=CCOC=[C]N + [H]	106.2
N-H	C=CCOC=C[NH] + [H]	83.9

## C=CCOC=CN(C)C

bond	radicals formed	bond dissociation enthalpy (kcal/mol)
C-C	[CH]=C + [CH2]OC=CN(C)C	97.3
C-O	[CH2]C=C + CN(C)C=C[O]	32.9
C-O	C=CC[O] + [CH]=CN(C)C	96.4
C-N	[CH]=COCC=C + C[N]C	91.3
C-N	C=CCOC=C[N]C + [CH3]	62.0
C-H	[CH]=CCOC=CN(C)C + [H]	112.0
C-H	C=[C]COC=CN(C)C + [H]	110.0
C-H	C=C[CH]OC=CN(C)C + [H]	81.1
C-H	C=CCO[C]=CN(C)C + [H]	108.8
C-H	C=CCOC=[C]N(C)C + [H]	103.5
C-H	[CH2]N(C)C=COCC=C + [H]	91.2

## C=CCOC=CO

bond	radicals formed	bond dissociation enthalpy (kcal/mol)
C-C	[CH]=C + [CH2]OC=CO	97.6
C-O	[CH2]C=C + [O]C=CO	36.9
C-O	C=CC[O] + [CH]=CO	99.8
C-O	[CH]=COCC=C + [OH]	108.2
C-H	[CH]=CCOC=CO + [H]	111.7
C-H	C=[C]COC=CO + [H]	108.5
C-H	C=C[CH]OC=CO + [H]	81.4
C-H	C=CCO[C]=CO + [H]	111.7
C-H	C=CCOC=[C]O + [H]	112.7
O-H	C=CCOC=C[O] + [H]	77.7

## C=COCBr

bond	radicals formed	bond dissociation enthalpy (kcal/mol)
C-O	[CH]=C + [O]CBr	98.8
C-O	C=C[O] + [CH2]Br	64.6
C-Br	[CH2]OC=C + [Br]	68.5
C-H	[CH]=COCBr + [H]	113.0
C-H	C=[C]OCBr + [H]	110.5
C-H	C=CO[CH]Br + [H]	97.8

## C=COCC#CC

bond	radicals formed	bond dissociation enthalpy (kcal/mol)
C-O	[CH]=C + CC#CC[O]	100.9
C-O	C=C[O] + [CH2]C#CC	51.4
C-C	[CH2]OC=C + [C]#CC	120.1
C-C	[C]#CCOC=C + [CH3]	126.1
C-H	[CH]=COCC#CC + [H]	112.8
C-H	C=[C]OCC#CC + [H]	110.1
C-H	C=CO[CH]C#CC + [H]	87.0
C-H	[CH2]C#CCOC=C + [H]	91.2

## C=COCC#N

bond	radicals formed	bond dissociation enthalpy (kcal/mol)
C-O	[CH]=C + N#CC[O]	101.8
C-O	C=C[O] + [CH2]C#N	53.6
C-C	[CH2]OC=C + [C]#N	113.9
C-H	[CH]=COCC#N + [H]	112.8
C-H	C=[C]OCC#N + [H]	111.2
C-H	C=CO[CH]C#N + [H]	89.7